# Enthalpies of isomers of C15H23N5O3, calculated (gas phase, 298.15 K, machine-learned potential, ±0.014 eV)

{"isomer": "Cc1cncc(NC[C@]2(/C(=N\\O)C(=O)O)CCCNCC2)c1N", "relative_enthalpy_ev": 0.042}
{"isomer": "Cc1cncc(NC[C@]2(/C(=N/O)C(=O)O)CCCNCC2)c1N", "relative_enthalpy_ev": 0.000}